Molecules relaxed and distorted, calculated positions (Å). Atoms in the order of the SMILES, hydrogens last

**NC(=O)/C=C/C=C\[C@H]1CO1**

Relaxed:
19
positions
N 3.677 -1.344 1.576
C 2.792 -0.528 0.939
O 3.142 0.490 0.369
C 1.380 -0.985 0.993
C 0.419 -0.263 0.400
C -0.979 -0.637 0.410
C -1.969 0.032 -0.206
C -1.816 1.257 -1.004
C -2.720 1.515 -2.131
O -2.903 2.193 -0.893
H 3.382 -2.163 2.069
H 4.643 -1.078 1.590
H 1.145 -1.905 1.514
H 0.733 0.643 -0.105
H -1.236 -1.536 0.959
H -2.986 -0.333 -0.125
H -0.843 1.727 -1.031
H -2.377 2.132 -2.951
H -3.483 0.783 -2.368

6.325 eV higher:
19
positions
N 3.681 -1.298 1.700
C 2.623 -0.553 0.831
O 3.150 0.455 0.502
C 1.381 -0.966 1.025
C 0.447 -0.118 0.331
C -0.985 -0.730 0.267
C -1.995 -0.064 -0.259
C -1.829 1.292 -1.106
C -2.710 1.501 -2.066
O -2.913 2.150 -0.845
H 3.336 -2.129 2.122
H 4.762 -1.151 1.646
H 1.157 -1.922 1.595
H 0.711 0.492 -0.176
H -1.160 -1.421 0.880
H -2.950 -0.356 -0.103
H -0.748 1.696 -1.084
H -2.330 2.128 -3.065
H -3.632 0.757 -2.324

**C=NOC(=O)CF**

Relaxed:
11
positions
C 1.674 -1.581 -0.081
N 0.607 -0.890 -0.070
O 0.934 0.471 0.126
C -0.174 1.278 0.149
O -0.025 2.447 0.307
C -1.510 0.587 -0.033
F -2.496 1.533 0.022
H 2.654 -1.137 0.046
H 1.548 -2.643 -0.223
H -1.545 0.080 -0.995
H -1.666 -0.147 0.754

0.178 eV higher:
11
positions
C 1.667 -1.575 -0.101
N 0.621 -0.911 -0.030
O 0.900 0.466 0.113
C -0.161 1.260 0.159
O -0.033 2.440 0.317
C -1.490 0.553 -0.048
F -2.512 1.517 0.032
H 2.629 -1.136 0.051
H 1.533 -2.620 -0.231
H -1.518 0.074 -0.973
H -1.659 -0.150 0.768

**COCCOC(=N)CSC**

Relaxed:
23
positions
C -1.944 -2.541 -1.151
O -0.583 -2.191 -1.109
C -0.342 -0.975 -1.782
C 1.118 -0.632 -1.657
O 1.487 -0.340 -0.305
C 1.211 0.900 0.136
N 0.651 1.776 -0.588
C 1.692 1.032 1.564
S 1.015 2.433 2.456
C -0.679 1.848 2.646
H -2.285 -2.692 -2.180
H -2.566 -1.768 -0.689
H -2.057 -3.469 -0.598
H -0.955 -0.172 -1.364
H -0.589 -1.072 -2.848
H 1.353 0.221 -2.291
H 1.724 -1.491 -1.931
H 0.563 2.633 -0.048
H 2.776 1.154 1.558
H 1.475 0.105 2.094
H -1.219 2.615 3.197
H -0.697 0.921 3.214
H -1.151 1.704 1.678

2.257 eV higher:
23
positions
C -1.944 -2.541 -1.151
O -0.583 -2.191 -1.109
C -0.342 -0.975 -1.782
C 1.118 -0.632 -1.657
O 1.570 -0.712 -0.438
C 1.211 0.900 0.136
N 0.651 1.776 -0.588
C 1.692 1.032 1.564
S 1.015 2.433 2.456
C -0.679 1.848 2.646
H -2.285 -2.692 -2.180
H -2.566 -1.768 -0.689
H -2.057 -3.469 -0.598
H -0.955 -0.172 -1.364
H -0.589 -1.072 -2.848
H 1.353 0.221 -2.291
H 1.724 -1.491 -1.931
H 0.563 2.633 -0.048
H 2.776 1.154 1.558
H 1.475 0.105 2.094
H -1.219 2.615 3.197
H -0.697 0.921 3.214
H -1.151 1.704 1.678

**O=C(/C=C/[C@H](O)C(F)(F)F)C1CC1**

6.538 eV higher:
22
positions
O -0.670 0.298 -1.969
C -0.617 0.857 -0.816
C -0.187 -0.168 0.408
C 0.199 -1.347 0.084
C 0.775 -2.358 1.253
O 0.833 -1.925 2.363
C 2.003 -2.957 0.881
F 1.764 -3.598 -0.461
F 2.479 -3.620 1.767
F 3.049 -2.087 0.366
C -0.875 2.109 -0.359
C -0.811 3.070 -1.575
C -2.022 2.866 -1.183
H 0.124 0.281 1.601
H 0.076 -1.725 -0.820
H -0.013 -3.153 1.118
H 1.011 -2.356 3.150
H -0.819 2.541 0.535
H -0.304 2.913 -2.572
H -0.297 4.056 -1.194
H -2.752 3.370 -0.578
H -2.601 2.242 -1.920

Relaxed:
22
positions
O -0.803 0.354 -1.898
C -0.639 0.776 -0.768
C -0.146 -0.100 0.332
C 0.163 -1.373 0.086
C 0.652 -2.320 1.131
O 0.761 -1.668 2.367
C 2.001 -2.909 0.731
F 1.890 -3.637 -0.383
F 2.447 -3.723 1.703
F 2.930 -1.982 0.531
C -0.919 2.187 -0.416
C -0.678 3.220 -1.497
C -2.071 2.853 -1.141
H -0.044 0.313 1.325
H 0.053 -1.760 -0.919
H -0.032 -3.176 1.184
H 1.024 -2.313 3.029
H -0.735 2.481 0.607
H -0.287 2.831 -2.424
H -0.297 4.177 -1.176
H -2.662 3.552 -0.572
H -2.604 2.217 -1.831

**O=C(O)C/C=N\OC(=O)CCl**

1.193 eV higher:
17
positions
O 0.700 2.943 -1.796
C 0.877 2.775 -0.766
O 1.441 3.687 0.043
C 0.537 1.520 -0.011
C -0.001 0.460 -0.910
N -0.365 -0.707 -0.549
O -0.183 -0.847 0.850
C -0.545 -2.083 1.325
O -0.433 -2.284 2.492
C -1.054 -3.060 0.286
Cl -1.469 -4.605 1.027
H 1.623 4.465 -0.499
H -0.187 1.765 0.768
H 1.419 1.166 0.522
H -0.106 0.660 -1.968
H -1.933 -2.655 -0.204
H -0.296 -3.224 -0.471

Relaxed:
17
positions
O 0.677 2.966 -1.937
C 0.877 2.775 -0.766
O 1.441 3.687 0.043
C 0.537 1.520 -0.011
C -0.001 0.460 -0.910
N -0.365 -0.707 -0.549
O -0.183 -0.847 0.850
C -0.545 -2.083 1.325
O -0.433 -2.284 2.492
C -1.054 -3.060 0.286
Cl -1.469 -4.605 1.027
H 1.623 4.465 -0.499
H -0.187 1.765 0.768
H 1.419 1.166 0.522
H -0.106 0.660 -1.968
H -1.933 -2.655 -0.204
H -0.296 -3.224 -0.471

**CC/C=C/C=C/C=C/c1ccc(N)cc1**

Relaxed:
32
positions
C -0.398 6.667 -1.341
C -0.048 5.485 -2.243
C -0.548 4.188 -1.694
C 0.233 3.149 -1.361
C -0.261 1.902 -0.820
C 0.533 0.859 -0.501
C 0.051 -0.391 0.033
C 0.862 -1.426 0.326
C 0.472 -2.727 0.858
C -0.851 -3.074 1.158
C -1.174 -4.325 1.654
C -0.180 -5.287 1.870
N -0.503 -6.528 2.422
C 1.142 -4.953 1.579
C 1.454 -3.696 1.083
H 0.056 6.548 -0.357
H -1.477 6.743 -1.204
H -0.047 7.604 -1.769
H -0.483 5.653 -3.232
H 1.033 5.424 -2.379
H -1.622 4.103 -1.543
H 1.306 3.229 -1.505
H -1.333 1.815 -0.670
H 1.604 0.950 -0.654
H -1.019 -0.471 0.190
H 1.927 -1.298 0.149
H -1.646 -2.358 1.002
H -2.204 -4.565 1.882
H -1.448 -6.824 2.249
H 0.154 -7.258 2.209
H 1.926 -5.680 1.746
H 2.487 -3.459 0.862

9.690 eV higher:
32
positions
C -0.342 6.671 -1.201
C -0.029 5.343 -2.100
C -0.455 4.201 -1.753
C 0.256 3.058 -1.445
C -0.264 1.881 -0.775
C 0.500 0.783 -0.507
C 0.106 -0.418 0.094
C 0.788 -1.280 0.387
C 0.430 -2.738 0.903
C -1.040 -3.081 1.151
C -1.238 -4.296 1.600
C -0.272 -5.336 1.934
N -0.563 -6.382 2.366
C 1.150 -4.916 1.644
C 1.518 -3.599 1.029
H 0.077 6.591 -0.295
H -1.497 6.755 -1.257
H 0.048 7.579 -1.875
H -0.516 5.627 -3.064
H 1.008 5.483 -2.389
H -1.728 3.983 -1.496
H 1.312 3.240 -1.561
H -1.505 1.902 -0.600
H 1.647 0.927 -0.561
H -1.012 -0.488 0.142
H 1.950 -1.286 0.155
H -1.591 -2.331 0.950
H -2.202 -4.488 1.812
H -1.407 -6.669 2.271
H 0.274 -7.253 2.338
H 1.970 -5.635 1.845
H 2.472 -3.516 0.799